**Computed reaction thermochemistry (gas phase, 298.15 K, machine-learned potential, ±0.9 kcal/mol)**

reaction	type	ΔH (kcal/mol)
O=CC1CC(Cc2ccccc2)OC1=O + C (methane) = CC1CC(C=O)C(=O)O1 + Cc1ccccc1 (toluene)	exchange of groups with methane	4.3
O=CC1CC(Cc2ccccc2)OC1=O + [H][H] (hydrogen) = O=C1OC(Cc2ccccc2)CC1CO	hydrogenation of the C=O bond	-19.8
O=CC1CC(Cc2ccccc2)OC1=O + ClCl (chlorine) = O=CC1C(=O)OC(Cc2ccccc2)C1Cl + Cl (hydrogen chloride)	chlorination of a saturated carbon	-26.7
O=CC1CC(Cc2ccccc2)OC1=O + NO (hydroxylamine) = O=C1OC(Cc2ccccc2)CC1C=NO + O (water)	oxime formation	-11.4
O=CC1CC(Cc2ccccc2)OC1=O + OO (hydrogen peroxide) = O=C(O)C1CC(Cc2ccccc2)OC1=O + O (water)	oxidation of the C(=O)-H group with hydrogen peroxide	-86.9
O=CC1CC(Cc2ccccc2)OC1=O + ClCl (chlorine) = O=CC1CC(Cc2ccc(Cl)cc2)OC1=O + Cl (hydrogen chloride)	chlorination of the aromatic ring	-29.0
O=CC1CC(Cc2ccccc2)OC1=O + O (water) = O=C1OC(Cc2ccccc2)CC1C(O)O	hydration of the carbonyl group	-10.6
O=CC1CC(Cc2ccccc2)OC1=O + C (methane) = C=O (formaldehyde) + CC1CC(Cc2ccccc2)OC1=O	exchange of groups with methane	9.3